Calculated conformers of CC(=O)Cc1cc(-c2ccncc2)on1 (gas phase, atoms numbered as in the SMILES, hydrogens last, ±0.004 eV)

conformer: shape, relative energy (eV)
1: C1-C2-C4-C5 83°; C2-C4-C5-C6 66°; C6-C7-C8-C9 179°, 0.000
2: C1-C2-C4-C5 -160°; C2-C4-C5-C6 -51°; C6-C7-C8-C9 1°, 0.007
3: C1-C2-C4-C5 50°; C2-C4-C5-C6 74°; C6-C7-C8-C9 179°, 0.014